Geometry and vibrations, computed (isolated molecules, Å, at the energy minimum)

CN(C)c1cn(/C=N/O)c(Br)n1, C6H9BrN4O

21
C6H9BrN4O
C 3.015 -0.529 0.439
N 1.767 -0.964 -0.164
C 1.311 -2.257 0.296
C 0.771 -0.009 -0.225
C -0.584 -0.171 -0.102
N -1.123 1.097 -0.331
C -2.466 1.443 -0.320
N -3.339 0.539 -0.120
O -4.616 1.113 -0.145
C -0.059 1.922 -0.549
Br -0.260 3.741 -0.887
N 1.085 1.312 -0.496
H 3.780 -1.275 0.233
H 3.314 0.419 0.005
H 2.925 -0.407 1.526
H 2.131 -2.967 0.225
H 0.498 -2.608 -0.338
H 0.957 -2.229 1.336
H -1.220 -1.009 0.104
H -2.701 2.486 -0.485
H -5.186 0.354 -0.001

Harmonic vibrations (cm^-1): 54, 80, 101, 127, 142, 146, 197, 228, 243, 280, 294, 328, 353, 357, 427, 451, 493, 585, 626, 640, 680, 725, 864, 936, 939, 1004, 1025, 1083, 1108, 1130, 1177, 1185, 1242, 1287, 1300, 1355, 1401, 1411, 1445, 1466, 1484, 1496, 1504, 1508, 1520, 1525, 1637, 1707, 2970, 2981, 3085, 3100, 3134, 3166, 3192, 3310, 3851
Zero-point energy: 100.2 kcal/mol
Entropy at 298.15 K (vibrations below 60 cm^-1 counted as 60): 471.3 J/(mol K)
Rotational constants (GHz): 0.752, 0.472, 0.293

CN(C)c1cn(/C=N\O)c(Br)n1, C6H9BrN4O

21
C6H9BrN4O
C -0.105 -1.336 -2.090
N -0.256 0.084 -1.861
C -1.412 0.665 -2.523
C -0.083 0.458 -0.541
C 0.382 -0.285 0.508
N 0.440 0.603 1.597
C 0.823 0.394 2.916
N 1.313 -0.640 3.480
O 1.489 -1.723 2.611
C -0.023 1.800 1.107
Br -0.176 3.332 2.154
N -0.339 1.761 -0.148
H 0.872 -1.664 -1.738
H -0.878 -1.927 -1.581
H -0.166 -1.529 -3.159
H -1.428 1.735 -2.347
H -2.353 0.233 -2.160
H -1.331 0.480 -3.592
H 0.681 -1.305 0.609
H 0.685 1.246 3.562
H 1.865 -2.384 3.196

Harmonic vibrations (cm^-1): 37, 59, 100, 132, 153, 158, 201, 235, 246, 256, 296, 365, 382, 411, 426, 553, 562, 569, 634, 687, 691, 727, 874, 895, 930, 951, 1030, 1082, 1087, 1129, 1178, 1187, 1243, 1291, 1328, 1358, 1389, 1418, 1432, 1445, 1470, 1496, 1505, 1506, 1517, 1528, 1639, 1726, 2968, 2979, 3085, 3100, 3134, 3166, 3237, 3351, 3841
Zero-point energy: 100.6 kcal/mol
Entropy at 298.15 K (vibrations below 60 cm^-1 counted as 60): 467.9 J/(mol K)
Rotational constants (GHz): 0.781, 0.498, 0.307

CN(C)c1cn(/C=N\c2ccncn2)cn1, C10H12N6

28
C10H12N6
C 3.164 -2.311 -0.088
N 2.395 -1.138 0.293
C 1.810 -1.216 1.613
C 1.550 -0.636 -0.673
C 0.331 -0.030 -0.510
N -0.058 0.355 -1.796
C -1.153 1.067 -2.260
N -2.134 1.560 -1.628
C -2.348 1.394 -0.263
C -2.165 2.468 0.610
C -2.456 2.240 1.940
N -2.916 1.065 2.392
C -3.076 0.127 1.464
N -2.815 0.217 0.158
C 0.945 -0.062 -2.638
N 1.915 -0.657 -2.011
H 3.945 -2.469 0.652
H 2.539 -3.212 -0.140
H 3.619 -2.145 -1.058
H 1.446 -0.234 1.914
H 2.573 -1.529 2.320
H 0.973 -1.927 1.658
H -0.280 0.134 0.353
H -1.108 1.216 -3.333
H -1.808 3.421 0.252
H -2.322 3.020 2.678
H -3.459 -0.827 1.803
H 0.892 0.110 -3.700

Harmonic vibrations (cm^-1): 25, 37, 57, 70, 108, 126, 168, 213, 218, 240, 290, 307, 367, 377, 395, 482, 514, 543, 578, 590, 622, 632, 661, 687, 737, 787, 822, 834, 845, 891, 934, 964, 982, 1002, 1018, 1020, 1034, 1084, 1087, 1130, 1177, 1183, 1188, 1219, 1233, 1249, 1280, 1302, 1327, 1333, 1396, 1414, 1440, 1446, 1469, 1470, 1496, 1504, 1506, 1509, 1523, 1551, 1591, 1623, 1637, 1746, 2971, 2984, 3084, 3100, 3134, 3160, 3168, 3181, 3188, 3221, 3251, 3334
Zero-point energy: 140.2 kcal/mol
Entropy at 298.15 K (vibrations below 60 cm^-1 counted as 60): 500.1 J/(mol K)
Rotational constants (GHz): 0.897, 0.361, 0.281

CN(C)c1cn[nH]c1OCNN(C(=O)OC(F)(F)F)c1nnno1, C9H11F3N8O4

35
C9H11F3N8O4
C -1.854 1.061 2.679
N -0.819 1.178 1.653
C -0.700 2.569 1.213
C 0.433 0.663 2.096
C 1.350 1.221 3.023
N 2.443 0.486 3.158
N 2.237 -0.563 2.333
C 1.063 -0.495 1.677
O 0.775 -1.484 0.805
C -0.613 -1.711 0.546
N -1.205 -0.825 -0.415
N -0.562 -0.894 -1.667
C 0.503 -0.035 -1.892
O 0.795 0.861 -1.163
O 1.141 -0.364 -3.049
C 2.176 0.454 -3.451
F 3.167 0.449 -2.582
F 2.604 -0.040 -4.594
F 1.771 1.694 -3.641
C -1.072 -1.827 -2.535
N -1.824 -2.829 -2.172
N -2.118 -3.444 -3.360
N -1.598 -2.888 -4.343
O -0.860 -1.752 -3.833
H -2.806 1.391 2.265
H -1.629 1.669 3.564
H -1.948 0.024 2.993
H -0.449 3.243 2.041
H -1.652 2.889 0.791
H 0.070 2.639 0.451
H 1.255 2.137 3.582
H 2.931 -1.281 2.243
H -0.670 -2.729 0.177
H -1.184 -1.601 1.466
H -1.151 0.134 -0.061

Harmonic vibrations (cm^-1): 20, 26, 35, 43, 47, 54, 86, 93, 108, 112, 132, 151, 166, 192, 214, 240, 255, 269, 285, 309, 345, 352, 380, 406, 432, 439, 460, 466, 507, 512, 530, 574, 617, 624, 643, 669, 673, 688, 704, 710, 730, 750, 760, 844, 870, 876, 912, 927, 968, 995, 1005, 1021, 1048, 1059, 1066, 1117, 1122, 1145, 1169, 1192, 1195, 1198, 1214, 1231, 1247, 1279, 1291, 1297, 1326, 1335, 1361, 1384, 1403, 1436, 1443, 1458, 1462, 1470, 1491, 1495, 1506, 1508, 1522, 1524, 1557, 1613, 1652, 1847, 2987, 2990, 3083, 3085, 3092, 3128, 3154, 3170, 3245, 3359, 3685
Zero-point energy: 154.2 kcal/mol
Entropy at 298.15 K (vibrations below 60 cm^-1 counted as 60): 648.2 J/(mol K)
Rotational constants (GHz): 0.324, 0.179, 0.139